Tautomeric equilibria (computed, gas phase, 298.15 K, from a machine-learned potential, ±2 kJ/mol):

| tautomer A | tautomer B | ΔH (A to B) (kJ/mol) | ΔG (A to B) (kJ/mol) |
| --- | --- | --- | --- |
| CSC1CCC(=O)C(NC(C)=O)C1 | CSC1CC=C(O)C(NC(C)=O)C1 | 46 | 46 |
| CSC1CCC(=O)C(NC(C)=O)C1 | C=C(O)NC1CC(SC)CC=C1O | 158 | 158 |
| CSC1CCC(=O)C(NC(C)=O)C1 | C=C(O)NC1=C(O)CCC(SC)C1 | 139 | 139 |
| CSC1CCC(=O)C(NC(C)=O)C1 | CSC1CC=C(O)C(N=C(C)O)C1 | 106 | 106 |
| CSC1CCC(=O)C(O)C1 | CSC1C=C(O)C(O)CC1 | 42 | 42 |
| CSC1CCC(=O)C(O)C1 | CSC1CC=C(O)C(O)C1 | 48 | 47 |
| CSC1CCC(=O)C(O)C1 | CSC1CCC(O)C(=O)C1 | -1 | -2 |
| CSC1CCC(=O)C(O)C1 | CSC1CCC(O)=C(O)C1 | 37 | 34 |